**Isomers, calculated (isolated molecules, 298.15 K)**

**C11H16O3 (±3 kJ/mol)**

isomer	relative enthalpy (kJ/mol)
CC(C)(C)[C@@H](Cc1ccco1)C(=O)O	0.0
CCCC(=O)O[C@@H](C)Cc1ccco1	27.3
CC(=O)O[C@@H]1CCC(=O)[C@@H](C2CC2)C1	45.3
OCC[C@@H](CO)COc1ccccc1	84.9
O=C(CC1CCC1)OC(=O)CC1CC1	135.6
COCC(OC)(OC)c1ccccc1	151.8
COCCOCOCc1ccccc1	157.2
C=CO[C@@H](/C=C/C1CCC1)CC(=O)O	181.8

**C11H11F3N4O4 (±1.3 kJ/mol)**

isomer	relative enthalpy (kJ/mol)
N[C@@]1(/C=N/O)CCc2nc(C(=O)OC(F)(F)F)ncc2[C@H]1O	0.0
N[C@@]1(/C=N/O)CCc2nc(C(=O)OC(F)(F)F)ncc2[C@@H]1O	5.3
N[C@@]1(/C=N\O)CCc2nc(C(=O)OC(F)(F)F)ncc2[C@@H]1O	7.7
N[C@@]1(/C=N\O)CCc2nc(C(=O)OC(F)(F)F)ncc2[C@H]1O	9.4

**C4H7FSi (±0.7 kJ/mol)**

isomer	relative enthalpy (kJ/mol)
F/C=C\C=C\[SiH3]	0.0
F/C=C/C=C/[SiH3]	0.7
F/C=C\C=C/[SiH3]	5.9
F/C=C/C=C\[SiH3]	7.4

**C8H6F5NO (±3 kJ/mol)**

isomer	relative enthalpy (kJ/mol)
Nc1ccc(C(F)F)cc1OC(F)(F)F	0.0
Cc1c(OC(F)(F)F)cncc1C(F)F	30.4

**C13H23N (±1 kJ/mol)**

isomer	relative enthalpy (kJ/mol)
C=C[C@@H](C[C@H](C=C)N(C)C)C1CCC1	0.0
C=C[C@H](C[C@H](C=C)C1CCC1)N(C)C	8.3

**C12H12N2 (±1 kJ/mol)**

isomer	relative enthalpy (kJ/mol)
C#C/C=C\N[C@@H](C=C)c1ccncc1	0.0
C#C/C=C/N[C@@H](C=C)c1ccncc1	6.8